# Conformers, calculated (gas phase, atoms numbered as in the SMILES, hydrogens last, from a machine-learned potential, ±0.1 kcal/mol)

## CC(C)(C)[C@@]1(C)CNCC[C@@]2(Cc3nnon3)[C@@H](F)C[C@H]2[C@H]1N

conformer	shape	energy above the lowest (kcal/mol)
1	C1-C2-C5-C6 -159°; C10-C11-C12-C13 176°; C11-C12-C13-N14 90°; C21-C22-N23-H50 96°; hydrogen bond N23-H···N8 2.09 Å	0.00
2	C1-C2-C5-C6 -160°; C10-C11-C12-C13 54°; C11-C12-C13-N14 -90°; C21-C22-N23-H50 76°; hydrogen bond N23-H···N8 2.19 Å	1.39
3	C1-C2-C5-C6 -160°; C10-C11-C12-C13 52°; C11-C12-C13-N14 76°; C21-C22-N23-H50 -42°; hydrogen bond N23-H···N8 2.22 Å	1.51
4	C1-C2-C5-C6 -160°; C10-C11-C12-C13 -72°; C11-C12-C13-N14 -78°; C21-C22-N23-H50 -42°; hydrogen bond N23-H···N8 2.19 Å	2.73
5	C1-C2-C5-C6 -160°; C10-C11-C12-C13 -77°; C11-C12-C13-N14 -83°; C21-C22-N23-H50 93°; hydrogen bond N23-H···N8 2.15 Å	3.79

## CC(C)(C)[C@@]1(C)CNCC[C@@]2(Cc3nnon3)[C@H](C[C@@H]2F)[C@H]1N

conformer	shape	energy above the lowest (kcal/mol)
1	C1-C2-C5-C6 79°; C10-C11-C12-C13 54°; C11-C12-C13-N14 72°; C18-C22-N23-H50 -39°	0.00
2	C1-C2-C5-C6 165°; C10-C11-C12-C13 73°; C11-C12-C13-N14 102°; C18-C22-N23-H50 -173°	0.46
3	C1-C2-C5-C6 -78°; C10-C11-C12-C13 73°; C11-C12-C13-N14 -108°; C18-C22-N23-H50 -177°	1.53
4	C1-C2-C5-C6 -76°; C10-C11-C12-C13 78°; C11-C12-C13-N14 112°; C18-C22-N23-H50 -179°	1.71
5	C1-C2-C5-C6 -72°; C10-C11-C12-C13 -51°; C11-C12-C13-N14 97°; C18-C22-N23-H50 57°; hydrogen bond N23-H···N8 2.18 Å	2.09

## CC(C)(C)[C@@]1(C)CNCC[C@@]2(Cc3nnon3)[C@H](F)C[C@H]2[C@H]1N

conformer	shape	energy above the lowest (kcal/mol)
1	C1-C2-C5-C6 -39°; C10-C11-C12-C13 -82°; C11-C12-C13-N14 101°; C21-C22-N23-H50 -50°	0.00
2	C1-C2-C5-C6 -40°; C10-C11-C12-C13 -81°; C11-C12-C13-N14 99°; C21-C22-N23-H50 -149°	0.30
3	C1-C2-C5-C6 -40°; C10-C11-C12-C13 59°; C11-C12-C13-N14 120°; C21-C22-N23-H50 -151°	1.04
4	C1-C2-C5-C6 -40°; C10-C11-C12-C13 59°; C11-C12-C13-N14 119°; C21-C22-N23-H50 65°	1.93
5	C1-C2-C5-C6 -39°; C10-C11-C12-C13 174°; C11-C12-C13-N14 -108°; C21-C22-N23-H50 -47°	2.07

## CC(C)(C)C1(C[C@@H](NO)[C@@H]2CCCCC[C@@H]2B(O)O)CCCCC1

conformer	shape	energy above the lowest (kcal/mol)
1	C1-C2-C5-C6 -167°; C2-C5-C6-C7 -175°; C5-C6-C7-N8 97°; C6-C7-N8-O9 -154°; C7-N8-O9-H38 -124°; hydrogen bond O19-H···O9 1.93 Å	0.00
2	C1-C2-C5-C6 49°; C2-C5-C6-C7 171°; C5-C6-C7-N8 83°; C6-C7-N8-O9 56°; C7-N8-O9-H38 -123°; hydrogen bond O18-H···O9 2.05 Å	2.80
3	C1-C2-C5-C6 -168°; C2-C5-C6-C7 -68°; C5-C6-C7-N8 97°; C6-C7-N8-O9 -153°; C7-N8-O9-H38 124°; hydrogen bond O19-H···O9 1.88 Å	2.96
4	C1-C2-C5-C6 -37°; C2-C5-C6-C7 -76°; C5-C6-C7-N8 81°; C6-C7-N8-O9 -155°; C7-N8-O9-H38 125°; C2 on C5 axial; C6 on C5 equatorial	3.68